Enthalpies of isomers of C4H5NS3 (calculated, isolated molecules, 298.15 K, ±0.016 eV):

| isomer | ΔH relative to the lowest isomer listed (eV) |
| --- | --- |
| CSc1csc(S)n1 | 0.058 |
| CSc1nc(S)cs1 | 0.000 |